# Conformers (calculated, gas phase, atoms numbered as in the SMILES, hydrogens last, ±0.1 kcal/mol)

## C[Si](C)(C)[C@H]1C(=O)N[C@@H]1c1ccc(N)cc1

conformer	shape	ΔE (kcal/mol)
1	C1-Si2-C5-C6 -44°; N8-C9-C10-C11 -34°; C12-C13-N14-H31 -156°	0.00
2	C1-Si2-C5-C6 -165°; N8-C9-C10-C11 -39°; C12-C13-N14-H31 27°	0.01

## C[Si](C)(C)[C@H]1NC(=O)[C@H]1CCO

conformer	shape	ΔE (kcal/mol)
1	C1-Si2-C5-N6 -48°; C7-C9-C10-C11 -67°; C9-C10-C11-O12 76°; C10-C11-O12-H29 -59°; hydrogen bond O12-H···O8 1.90 Å	0.00
2	C1-Si2-C5-N6 68°; C7-C9-C10-C11 -68°; C9-C10-C11-O12 76°; C10-C11-O12-H29 -58°; hydrogen bond O12-H···O8 1.91 Å	0.01
3	C1-Si2-C5-N6 -169°; C7-C9-C10-C11 -43°; C9-C10-C11-O12 -44°; C10-C11-O12-H29 84°; hydrogen bond O12-H···O8 2.06 Å	1.68
4	C1-Si2-C5-N6 -53°; C7-C9-C10-C11 -76°; C9-C10-C11-O12 -67°; C10-C11-O12-H29 166°	2.85